**Proton affinities (calculated, isolated molecules, 298.15 K, ±0.02 eV)**

**C=CC(C=O)C(C)=O**

{"ion_formed": "C=CC(C=O)C(C)=[OH+]", "atom": "O", "proton_affinity_ev": 8.831}

**N#CCN=CCCN**

{"ion_formed": "N#CCN=CCC[NH3+]", "atom": "N", "proton_affinity_ev": 9.773}
{"ion_formed": "N#CC[NH+]=CCCN", "atom": "N", "proton_affinity_ev": 9.630}
{"ion_formed": "[NH+]#CCN=CCCN", "atom": "N", "proton_affinity_ev": 8.328}

**NCNC(=O)OCO**

{"ion_formed": "[NH3+]CNC(=O)OCO", "atom": "N", "proton_affinity_ev": 9.417}
{"ion_formed": "NCNC(=[OH+])OCO", "atom": "O", "proton_affinity_ev": 8.992}

**COCC1CN1**

{"ion_formed": "COCC1C[NH2+]1", "atom": "N", "proton_affinity_ev": 9.812}

**NC(=O)C1CCO1**

{"ion_formed": "NC(=[OH+])C1CCO1", "atom": "O", "proton_affinity_ev": 9.109}

**C#CNCC(=O)O**

{"ion_formed": "C#C[NH2+]CC(=O)O", "atom": "N", "proton_affinity_ev": 8.606}
{"ion_formed": "C#CNCC(O)=[OH+]", "atom": "O", "proton_affinity_ev": 8.389}
{"ion_formed": "C#CNCC(=O)[OH2+]", "atom": "O", "proton_affinity_ev": 7.532}

**C#CCCCCC(C)=O**

{"ion_formed": "C#CCCCCC(C)=[OH+]", "atom": "O", "proton_affinity_ev": 9.026}

**CC(C)C(C)CO**

{"ion_formed": "CC(C)C(C)C[OH2+]", "atom": "O", "proton_affinity_ev": 8.317}